## Geometry and vibrations (calculated, isolated molecules, Å, at the energy minimum)

### CS(=O)(=O)CC(=O)OC(=O)COC(F)(F)F, C6H7F3O6S

23
C6H7F3O6S
C 3.6459 -0.0784 -1.9418
C -1.3536 -1.1129 1.2670
O -1.5632 0.3142 -0.9070
F 3.9640 -0.6128 -0.7597
H 2.2015 1.4048 -0.5942
C 1.6068 0.6376 -1.0873
C -3.2215 0.9486 0.9900
F 4.1575 -0.8193 -2.8996
H -3.8176 0.4891 1.7731
C 1.1070 -0.3592 -0.0722
O 1.1251 -1.5450 -0.1540
H -2.4826 1.6313 1.4007
C -0.3380 -0.1657 1.8539
H -1.9811 -1.4898 2.0690
O 2.3170 -0.0018 -2.1304
O -3.3814 -1.2820 -0.3393
H -3.8614 1.4648 0.2781
H -0.8928 -1.9318 0.7197
O 0.6270 0.3424 1.0130
O -0.4013 0.2519 2.9686
F 4.2256 1.1271 -1.9807
H 0.7291 1.1015 -1.5314
S -2.4123 -0.3145 0.0647

Vibrational wavenumbers, cm⁻¹: 24, 35, 39, 51, 69, 81, 94, 152, 180, 206, 241, 266, 276, 284, 322, 354, 421, 446, 455, 490, 498, 537, 544, 614, 630, 653, 681, 737, 757, 818, 838, 872, 920, 962, 978, 997, 1046, 1095, 1137, 1157, 1194, 1201, 1240, 1248, 1267, 1329, 1338, 1361, 1390, 1420, 1445, 1459, 1464, 1488, 1833, 1869, 3063, 3088, 3103, 3150, 3169, 3176, 3178
Zero-point energy: 4.056 eV
Entropy at 298.15 K (vibrations below 60 cm^-1 counted as 60): 543.0 J/(mol K)
Rotational constants (GHz): 1.049, 0.225, 0.209

### CN(C)[C@H]1CCN(S(C)(=O)=O)C(=O)C1, C8H16N2O3S

30
C8H16N2O3S
H 0.9339 -0.8199 -1.5167
C 3.1070 1.2180 1.0897
O -3.8621 1.0288 0.3696
O -3.7044 -1.4219 0.6310
H 2.9830 -1.7402 -0.4170
H 0.4072 1.6087 -0.8342
C -0.9515 -1.1125 -0.6402
N 2.5371 0.2296 0.1849
H -4.9525 -0.5369 -1.7467
O -1.4622 -2.0668 -1.1884
C 0.3094 1.3039 0.2102
C -1.1429 1.0838 0.5731
H 2.9462 0.9574 2.1475
C -3.8700 -0.4320 -1.7706
C 0.5540 -1.0235 -0.5119
H 0.6673 2.1223 0.8308
C 1.1105 0.0329 0.4333
H 2.6908 2.2040 0.9068
C 3.2793 -1.0154 0.3355
H 4.1789 1.2757 0.9140
N -1.7128 -0.0537 -0.1692
H -1.7373 1.9603 0.3370
H -3.3953 -1.3235 -2.1644
S -3.3917 -0.2386 -0.0914
H -1.2377 0.9000 1.6449
H 0.8687 -2.0309 -0.2514
H -3.5847 0.4632 -2.3145
H 3.1406 -1.4652 1.3311
H 4.3389 -0.8108 0.1996
H 0.9524 -0.2968 1.4777

Vibrational wavenumbers, cm⁻¹: 36, 41, 68, 114, 141, 158, 194, 209, 219, 237, 253, 285, 298, 332, 347, 373, 411, 442, 452, 495, 516, 520, 560, 617, 631, 672, 792, 825, 887, 920, 927, 985, 993, 1012, 1034, 1066, 1082, 1112, 1117, 1149, 1179, 1182, 1194, 1208, 1237, 1272, 1290, 1301, 1324, 1330, 1348, 1355, 1392, 1408, 1415, 1433, 1444, 1456, 1466, 1477, 1478, 1495, 1500, 1507, 1515, 1525, 1530, 1747, 2892, 2942, 2948, 3045, 3048, 3054, 3068, 3096, 3098, 3120, 3126, 3142, 3145, 3147, 3171, 3199
Zero-point energy: 6.867 eV
Entropy at 298.15 K (vibrations below 60 cm^-1 counted as 60): 503.0 J/(mol K)
Rotational constants (GHz): 1.478, 0.336, 0.298

### C#CC[C@H]1C=C1c1ccc(C#N)cc1, C13H9N

23
C13H9N
H 0.2010 -3.1564 0.2229
C 1.8534 2.2039 -1.1782
N -2.8058 -4.8347 0.7070
H 1.1618 -0.8654 0.0815
C 1.1413 2.1792 0.1660
C -0.7156 0.1087 0.4263
C 2.8083 1.1025 -1.3038
H -0.8544 3.6136 0.3683
C -0.4283 -2.2871 0.3452
C -2.0851 -0.0650 0.6579
H 1.8209 2.2383 1.0137
C -2.3531 -3.7699 0.6495
C 0.1071 -1.0102 0.2713
H -2.7182 0.8028 0.7779
C 3.5843 0.1814 -1.3657
H 2.3841 3.1496 -1.3045
C -2.6251 -1.3364 0.7335
H 1.1139 2.1383 -1.9782
H 4.2769 -0.6202 -1.4341
C -1.7947 -2.4512 0.5764
C -0.1424 1.4295 0.3375
C -0.2497 2.7275 0.3174
H -3.6807 -1.4787 0.9120

Vibrational wavenumbers, cm⁻¹: 38, 50, 58, 96, 120, 164, 178, 250, 322, 334, 362, 401, 409, 475, 495, 543, 554, 569, 593, 644, 648, 655, 707, 755, 787, 853, 865, 898, 906, 958, 982, 996, 1019, 1039, 1040, 1073, 1126, 1178, 1200, 1218, 1226, 1265, 1309, 1316, 1336, 1400, 1438, 1477, 1539, 1601, 1654, 1798, 2170, 2278, 3039, 3076, 3090, 3193, 3194, 3212, 3213, 3280, 3461
Zero-point energy: 4.719 eV
Entropy at 298.15 K (vibrations below 60 cm^-1 counted as 60): 471.1 J/(mol K)
Rotational constants (GHz): 1.464, 0.359, 0.294

### CC(C)(C)COC(=S)Cc1ccc(N)cc1, C13H19NOS

35
C13H19NOS
H 0.4066 1.2342 2.2047
C -1.1462 -0.5341 -2.8627
H -3.6699 1.6746 -2.4150
H -1.1544 1.0498 -4.9045
H -2.4191 2.0228 -4.4456
N -2.0393 1.0912 -4.4270
C -2.0355 0.4990 -3.1615
H 2.7423 -1.6901 2.4615
H 1.7536 1.8007 0.1391
C -1.1898 -1.1632 -1.6256
C 2.6953 -1.2544 1.4621
C 2.1755 0.1795 1.5167
C 2.0962 0.7650 0.1088
H 3.0798 0.7480 -0.3618
H 3.6992 -1.2745 1.0370
H 2.0518 -1.8812 0.8465
H -0.4248 -0.8499 -3.6055
H 1.4054 0.1984 -0.5148
H -1.6588 -2.4138 0.6557
C -3.0032 0.2456 -0.9616
C -2.9674 0.8810 -2.1945
C 3.1029 1.0311 2.3806
H 4.1043 1.0499 1.9503
H -3.1551 -1.5577 1.0647
C 0.8045 0.2187 2.1706
H 2.7453 2.0595 2.4467
C -2.1380 -1.4344 0.7044
H -3.7268 0.5612 -0.2205
C -1.3807 -0.5931 1.7011
S -2.0679 0.2178 2.9397
H 3.1778 0.6299 3.3922
C -2.1179 -0.7873 -0.6584
H 0.8315 -0.1703 3.1903
H -0.4887 -1.9597 -1.4106
O -0.0889 -0.5944 1.3968

Vibrational wavenumbers, cm⁻¹: 10, 26, 35, 47, 72, 106, 151, 190, 209, 228, 243, 266, 266, 275, 308, 337, 343, 366, 401, 408, 414, 416, 464, 502, 514, 555, 626, 638, 652, 727, 773, 786, 802, 829, 853, 859, 928, 938, 949, 952, 958, 959, 965, 971, 1034, 1039, 1067, 1083, 1093, 1142, 1158, 1199, 1225, 1236, 1242, 1260, 1292, 1305, 1314, 1322, 1338, 1357, 1366, 1400, 1403, 1408, 1435, 1472, 1477, 1486, 1492, 1495, 1498, 1513, 1514, 1528, 1558, 1634, 1657, 1675, 3026, 3027, 3031, 3040, 3057, 3093, 3100, 3103, 3105, 3110, 3116, 3120, 3137, 3166, 3168, 3182, 3185, 3566, 3668
Zero-point energy: 8.123 eV
Entropy at 298.15 K (vibrations below 60 cm^-1 counted as 60): 552.4 J/(mol K)
Rotational constants (GHz): 0.621, 0.293, 0.228

### C[C@H]1CCCCNC1, C7H15N

23
C7H15N
C 0.1627 -0.7543 -1.0137
H 0.3325 2.0970 -1.9710
H -0.5736 -0.4350 2.3688
H 1.6941 2.3651 -0.8999
H -0.0719 1.7134 2.1087
H -0.7933 -0.4042 -1.4192
N 0.1485 1.1779 1.2825
C -0.0180 -1.1751 0.4462
C -0.5894 -0.0788 1.3371
H -1.1910 1.7537 -0.2396
C -0.9102 -2.4068 0.5421
H -1.6466 0.0713 1.0610
C 1.2559 0.2948 -1.2232
H 0.4211 -1.6512 -1.5815
H 0.9740 -1.4261 0.8342
H -0.4850 -3.2415 -0.0146
C -0.1691 1.9735 0.0990
H 1.6800 0.1860 -2.2228
H -1.0423 -2.7233 1.5772
C 0.8082 1.7463 -1.0514
H -1.8984 -2.1980 0.1279
H 2.0637 0.0863 -0.5203
H -0.1521 3.0289 0.3724

Vibrational wavenumbers, cm⁻¹: 112, 155, 223, 248, 299, 317, 359, 389, 446, 528, 557, 740, 750, 840, 864, 880, 896, 955, 989, 995, 1044, 1056, 1097, 1123, 1144, 1190, 1205, 1229, 1255, 1268, 1309, 1325, 1339, 1354, 1380, 1391, 1400, 1402, 1412, 1434, 1482, 1487, 1489, 1498, 1503, 1505, 1509, 1514, 2921, 2961, 3006, 3023, 3026, 3028, 3039, 3058, 3064, 3065, 3077, 3088, 3100, 3109, 3557
Zero-point energy: 5.890 eV
Entropy at 298.15 K (vibrations below 60 cm^-1 counted as 60): 364.0 J/(mol K)
Rotational constants (GHz): 3.135, 1.696, 1.232

### CC(C)c1cccc(C(=O)CN(C)C)c1, C13H19NO

34
C13H19NO
C 1.5500 -0.2244 -0.6625
C -0.6489 2.7378 0.3013
H -0.3129 3.7718 0.4133
C -1.9839 -2.7717 0.1043
C 0.5615 1.9139 -0.0722
N -0.6145 -2.3127 0.2520
C 0.4360 0.5510 -0.3460
C 2.8158 0.3669 -0.7089
C 0.1002 -3.1492 1.2027
H -2.4812 -2.7445 1.0723
H -2.5548 3.3458 -0.5251
C -1.2298 2.2779 1.6378
H -0.5597 -1.7525 -1.7464
O 2.4198 -2.3469 -1.2219
H -2.5202 -2.1141 -0.5789
H 3.6693 -0.2469 -0.9578
H -1.5645 1.2413 1.5737
C 1.4344 -1.6771 -0.9811
H 0.1418 -4.1999 0.8789
H 1.9432 3.5418 0.0815
H 0.1921 -3.3325 -1.4351
C 2.9509 1.7194 -0.4442
H 1.1206 -2.7908 1.3246
H -2.0422 -3.7991 -0.2862
H -0.4864 2.3405 2.4315
H -2.0858 2.8932 1.9158
C -1.7156 2.7030 -0.7909
H 3.9259 2.1843 -0.4851
H -0.5324 0.0765 -0.2789
H -0.3985 -3.1014 2.1691
H -1.3131 3.0383 -1.7460
H -2.1007 1.6911 -0.9243
C 0.0540 -2.3162 -1.0396
C 1.8296 2.4855 -0.1278

Vibrational wavenumbers, cm⁻¹: 21, 36, 42, 62, 103, 126, 147, 179, 234, 239, 256, 262, 276, 312, 322, 331, 369, 394, 422, 436, 465, 493, 558, 564, 625, 689, 709, 741, 819, 844, 882, 920, 927, 932, 948, 974, 996, 1006, 1016, 1062, 1071, 1085, 1095, 1108, 1122, 1141, 1167, 1179, 1186, 1204, 1237, 1283, 1305, 1308, 1327, 1348, 1351, 1380, 1389, 1402, 1421, 1446, 1466, 1471, 1490, 1492, 1493, 1497, 1504, 1508, 1509, 1512, 1518, 1525, 1631, 1651, 1736, 2948, 2954, 2969, 3030, 3032, 3034, 3061, 3073, 3084, 3103, 3108, 3115, 3117, 3121, 3130, 3169, 3193, 3204, 3212
Zero-point energy: 8.056 eV
Entropy at 298.15 K (vibrations below 60 cm^-1 counted as 60): 526.8 J/(mol K)
Rotational constants (GHz): 0.746, 0.448, 0.318